# Bonds broken and formed, computed (gas phase, 298.15 K, bond dissociation enthalpies in kcal/mol, machine-learned potential, ±0.6 kcal/mol)

FC(Br)CCS + ClCl -> Cl + FC(Br)C(Cl)CS: ΔH -27.9 kcal/mol
  broken: H-C in FC(Br)CCS 97.2, Cl-Cl in ClCl 57.8
  formed: H-Cl in Cl 103.0, C-Cl in FC(Br)C(Cl)CS 79.9

FC(Br)CCc1ccc(C(F)(F)F)cc1 + F -> FCC(F)Br + Cc1ccc(C(F)(F)F)cc1: ΔH 14.6 kcal/mol
  broken: C-C in FC(Br)CCc1ccc(C(F)(F)F)cc1 77.4, F-H in F 136.3
  formed: C-F in FCC(F)Br 109.3, C-H in Cc1ccc(C(F)(F)F)cc1 89.8

FC(F)(F)C(Br)CCc1ccc(Cl)cc1 + O -> OCCc1ccc(Cl)cc1 + FC(F)(F)CBr: ΔH 14.9 kcal/mol
  broken: C-C in FC(F)(F)C(Br)CCc1ccc(Cl)cc1 92.5, O-H in O 118.6
  formed: C-O in OCCc1ccc(Cl)cc1 95.5, C-H in FC(F)(F)CBr 100.7